Deprotonation enthalpy by substituent, calculated (isolated molecules, 298.15 K, machine-learned potential, ±2 kJ/mol):

substituent,molecule,product,deprotonation enthalpy (kJ/mol)
carboxymethyl,O=C(O)Cc1cc(B(O)O)[nH]n1,O=C(O)Cc1cc(B(O)O)[n-]n1,1372.2
bromo,OB(O)c1cc(Br)n[nH]1,OB(O)c1cc(Br)n[n-]1,1405.6
trimethylsilyl,C[Si](C)(C)c1cc(B(O)O)[nH]n1,C[Si](C)(C)c1cc(B(O)O)[n-]n1,1429.3
acetoxy,CC(=O)Oc1cc(B(O)O)[nH]n1,CC(=O)Oc1cc(B(O)O)[n-]n1,1409.3
isopropenyl,C=C(C)c1cc(B(O)O)[nH]n1,C=C(C)c1cc(B(O)O)[n-]n1,1430.4
H,OB(O)c1ccn[nH]1,OB(O)c1ccn[n-]1,1444.5
hydroxy,OB(O)c1cc(O)n[nH]1,OB(O)c1cc(O)n[n-]1,1437.5